**Reaction enthalpies from bond strengths, computed (gas phase, 298.15 K, bond dissociation enthalpies in kJ/mol, machine-learned potential, ±1.8 kJ/mol)**

N#CC(O)CCC(=O)O + BrBr → O=C(O)Br + N#CC(O)CCBr; broken C-C in N#CC(O)CCC(=O)O 395.5, Br-Br in BrBr 192.5; formed C-Br in O=C(O)Br 287.7, C-Br in N#CC(O)CCBr 296.7; ΔH 588.0 - 584.4 = 3.6 kJ/mol

N#CC(O)CCO + [H][H] → CCC(O)C#N + O; broken C-O in N#CC(O)CCO 403.7, H-H in [H][H] 435.4; formed C-H in CCC(O)C#N 424.4, O-H in O 496.4; ΔH 839.1 - 920.8 = -81.7 kJ/mol

N#CC(O)CCl + N → N#CC(N)(O)CCl + [H][H]; broken C-H in N#CC(O)CCl 362.6, N-H in N 448.6; formed C-N in N#CC(N)(O)CCl 331.3, H-H in [H][H] 435.4; ΔH 811.2 - 766.7 = 44.5 kJ/mol